# Calculated reaction energies (gas phase, 298.15 K, ±0.6 kcal/mol)

reaction                                                                        heat of reaction (kcal/mol)  ΔG (kcal/mol)
C#CCC(C=C)OC=C + chlorine (ClCl) = C#CC(Cl)C(C=C)OC=C + hydrogen chloride (Cl)  -24.8                        -24.5
C#CCC(C=C)OC=C + bromine (BrBr) = C#CCC(OC=C)C(Br)CBr                           -27.8                        -16.2
OCc1nnns1 + methane (C) = methanol (CO) + Cc1nnns1                              3.2                          1.1
OCc1nnns1 + chlorine (ClCl) = OC(Cl)c1nnns1 + hydrogen chloride (Cl)            -30.2                        -29.1
C=C(O)CCOC + hydrogen bromide (Br) = COCCC(C)(O)Br                              -19.8                        -8.5
C=C(O)CCOC + hydrogen chloride (Cl) = COCCC(C)(O)Cl                             -18.3                        -7.1
FCPc1ccco1 + chlorine (ClCl) = FCPc1occc1Cl + hydrogen chloride (Cl)            -26.4                        -25.8
FCPc1ccco1 + chlorine (ClCl) = FC(Cl)Pc1ccco1 + hydrogen chloride (Cl)          -29.8                        -29.2
CN(C)C=CCN(C)C + chlorine (ClCl) = CN(C)CC=CN(C)CCl + hydrogen chloride (Cl)    -33.5                        -32.9
CN(C)C=CCN(C)C + methane (C) = CC=CN(C)C + trimethylamine (CN(C)C)              4.6                          3.3
C=CC1CC1NC(C)=O + 1,3-butadiene (C=CC=C) = CC(=O)NC1CC1C1CC=CCC1                -40.5                        -25.7
C=CC1CC1NC(C)=O + hydrogen bromide (Br) = CC(=O)NC1CC1C(C)Br                    -20.7                        -9.8